Conformers (computed, gas phase, atoms numbered as in the SMILES, hydrogens last, ±0.004 eV)

**C[S@@](=O)C[P@H]C=O**

| conformer | shape | energy above the lowest (eV) |
| --- | --- | --- |
| 1 | C1-S2-C4-P5 -70°; S2-C4-P5-C6 90°; C4-P5-C6-O7 27° | 0.000 |
| 2 | C1-S2-C4-P5 -153°; S2-C4-P5-C6 73°; C4-P5-C6-O7 47° | 0.033 |
| 3 | C1-S2-C4-P5 67°; S2-C4-P5-C6 -114°; C4-P5-C6-O7 28° | 0.077 |
| 4 | C1-S2-C4-P5 -172°; S2-C4-P5-C6 178°; C4-P5-C6-O7 28° | 0.082 |
| 5 | C1-S2-C4-P5 -173°; S2-C4-P5-C6 57°; C4-P5-C6-O7 -147° | 0.084 |

**C[S@@](=O)C[P@@H]CC#N**

| conformer | shape | energy above the lowest (eV) |
| --- | --- | --- |
| 1 | C1-S2-C4-P5 -163°; S2-C4-P5-C6 85°; C4-P5-C6-C7 46° | 0.000 |
| 2 | C1-S2-C4-P5 -78°; S2-C4-P5-C6 -71°; C4-P5-C6-C7 -66° | 0.052 |
| 3 | C1-S2-C4-P5 -168°; S2-C4-P5-C6 -50°; C4-P5-C6-C7 -59° | 0.053 |
| 4 | C1-S2-C4-P5 -75°; S2-C4-P5-C6 -174°; C4-P5-C6-C7 45° | 0.104 |
| 5 | C1-S2-C4-P5 -76°; S2-C4-P5-C6 -71°; C4-P5-C6-C7 172° | 0.109 |

**C[S@@](=O)C[P@H]CC#N**

| conformer | shape | energy above the lowest (eV) |
| --- | --- | --- |
| 1 | C1-S2-C4-P5 -168°; S2-C4-P5-C6 73°; C4-P5-C6-C7 66° | 0.000 |
| 2 | C1-S2-C4-P5 -71°; S2-C4-P5-C6 -82°; C4-P5-C6-C7 -158° | 0.044 |
| 3 | C1-S2-C4-P5 -175°; S2-C4-P5-C6 69°; C4-P5-C6-C7 -168° | 0.060 |
| 4 | C1-S2-C4-P5 -177°; S2-C4-P5-C6 -65°; C4-P5-C6-C7 -42° | 0.079 |
| 5 | C1-S2-C4-P5 -166°; S2-C4-P5-C6 177°; C4-P5-C6-C7 -45° | 0.089 |

**C[S@@](=O)C[P@H]Cl**

| conformer | shape | energy above the lowest (eV) |
| --- | --- | --- |
| 1 | C1-S2-C4-P5 -71°; S2-C4-P5-Cl6 89° | 0.000 |
| 2 | C1-S2-C4-P5 -164°; S2-C4-P5-Cl6 178° | 0.043 |
| 3 | C1-S2-C4-P5 -94°; S2-C4-P5-Cl6 159° | 0.048 |
| 4 | C1-S2-C4-P5 83°; S2-C4-P5-Cl6 64° | 0.057 |
| 5 | C1-S2-C4-P5 -177°; S2-C4-P5-Cl6 -83° | 0.079 |